## Reaction enthalpies from bond strengths, computed (isolated molecules, 298.15 K, bond dissociation enthalpies in kcal/mol, ±0.8 kcal/mol)

CCOC1(C(N)C(=O)Nc2cnnc(C(=O)OC)c2)CCCS1 + C -> CCOC1(C)CCCS1 + COC(=O)c1cc(NC(=O)CN)cnn1; broken C-C in CCOC1(C(N)C(=O)Nc2cnnc(C(=O)OC)c2)CCCS1 66.8, C-H in C 104.7; formed C-C in CCOC1(C)CCCS1 84.4, C-H in COC(=O)c1cc(NC(=O)CN)cnn1 82.3; ΔH 171.5 - 166.7 = 4.8 kcal/mol